# Conformers, computed (gas phase, atoms numbered as in the SMILES, hydrogens last, ±0.4 kJ/mol)

## CC[C@](O)(c1onnc1/C(C)=N\O)[C@@H](C)CC(=O)OC

| conformer | shape | ΔE (kJ/mol) |
| --- | --- | --- |
| 1 | C1-C2-C3-O4 66°; C2-C3-O4-H26 -67°; C2-C3-C5-O6 -55°; N8-C9-C10-C11 -52°; C10-N12-O13-H30 -173°; hydrogen bond O4-H···O13 1.87 Å | 0.00 |
| 2 | C1-C2-C3-O4 60°; C2-C3-O4-H26 -168°; C2-C3-C5-O6 145°; N8-C9-C10-C11 -43°; C10-N12-O13-H30 165° | 5.48 |
| 3 | C1-C2-C3-O4 55°; C2-C3-O4-H26 -76°; C2-C3-C5-O6 142°; N8-C9-C10-C11 -50°; C10-N12-O13-H30 -177° | 15.11 |
| 4 | C1-C2-C3-O4 -65°; C2-C3-O4-H26 82°; C2-C3-C5-O6 -48°; N8-C9-C10-C11 100°; C10-N12-O13-H30 176° | 18.42 |

## CO/C=N/OC(=O)CC(F)F

| conformer | shape | ΔE (kJ/mol) |
| --- | --- | --- |
| 1 | C1-O2-C3-N4 -1°; C3-N4-O5-C6 -175°; N4-O5-C6-O7 1°; O5-C6-C8-C9 -137°; C6-C8-C9-F10 -175° | 0.00 |
| 2 | C1-O2-C3-N4 0°; C3-N4-O5-C6 -178°; N4-O5-C6-O7 -177°; O5-C6-C8-C9 172°; C6-C8-C9-F10 -75° | 3.35 |
| 3 | C1-O2-C3-N4 0°; C3-N4-O5-C6 -161°; N4-O5-C6-O7 5°; O5-C6-C8-C9 54°; C6-C8-C9-F10 61° | 4.70 |
| 4 | C1-O2-C3-N4 0°; C3-N4-O5-C6 175°; N4-O5-C6-O7 -178°; O5-C6-C8-C9 73°; C6-C8-C9-F10 62° | 8.48 |
| 5 | C1-O2-C3-N4 1°; C3-N4-O5-C6 157°; N4-O5-C6-O7 -1°; O5-C6-C8-C9 74°; C6-C8-C9-F10 -70° | 10.32 |